**Heats of reaction, calculated (isolated molecules, 298.15 K, machine-learned potential, ±0.6 kcal/mol)**

reaction	type	reaction enthalpy (kcal/mol)
C1NCC2SCCC2N1 + chlorine (ClCl) ⇌ ClC12CNCNC1CCS2 + hydrogen chloride (Cl)	chlorination of a saturated carbon	-32.3
C1NCC2SCCC2N1 + chlorine (ClCl) ⇌ ClC1NCNC2CCSC12 + hydrogen chloride (Cl)	chlorination of a saturated carbon	-28.9
C1NCC2SCCC2N1 + hydrogen peroxide (OO) ⇌ O=S1CCC2NCNCC21 + water (O)	oxidation of the sulfur atom with hydrogen peroxide	-48.5
C1NCC2SCSC2O1 + chlorine (ClCl) ⇌ ClC1SC2CNCOC2S1 + hydrogen chloride (Cl)	chlorination of a saturated carbon	-25.6
C1NCC2SCSC2O1 + hydrogen peroxide (OO) ⇌ O=S1CSC2OCNCC21 + water (O)	oxidation of the sulfur atom with hydrogen peroxide	-46.8
C1NCC2SCSC2O1 + chlorine (ClCl) ⇌ ClC1NCC2SCSC2O1 + hydrogen chloride (Cl)	chlorination of a saturated carbon	-32.0
C1NCC2SCSC2O1 + hydrogen peroxide (OO) ⇌ O=S1CSC2CNCOC21 + water (O)	oxidation of the sulfur atom with hydrogen peroxide	-50.7
C1NCc2nn[nH]c2O1 + chlorine (ClCl) ⇌ ClC1NCOc2[nH]nnc21 + hydrogen chloride (Cl)	chlorination of a saturated carbon	-30.2
C1NCc2nn[nH]c2O1 + chlorine (ClCl) ⇌ ClC1NCc2nn[nH]c2O1 + hydrogen chloride (Cl)	chlorination of a saturated carbon	-29.9
C1NCc2nnoc2N1 + chlorine (ClCl) ⇌ ClC1NCc2nnoc2N1 + hydrogen chloride (Cl)	chlorination of a saturated carbon	-33.5